# Proton affinities, computed (gas phase, 298.15 K, from a machine-learned potential, ±0.5 kcal/mol)

## c1[nH]nc2c1CCC2

ion formed,atom,proton affinity (kcal/mol)
c1[nH][nH+]c2c1CCC2,N,221.4

## c1[nH]nc2c1CCS2

ion formed,atom,proton affinity (kcal/mol)
c1[nH][nH+]c2c1CCS2,N,219.1
c1[nH]nc2c1CC[SH+]2,S,199.5

## c1cc2c([nH]1)CCN2

ion formed,atom,proton affinity (kcal/mol)
c1cc2c([nH]1)CC[NH2+]2,N,227.7